## Proton affinities, computed (gas phase, 298.15 K, ±1.9 kJ/mol)

### N#CCC1CCOC1=O

ion formed: atom | proton affinity (kJ/mol)
N#CCC1CCOC1=[OH+]: O | 818
[NH+]#CCC1CCOC1=O: N | 803
N#CCC1CC[OH+]C1=O: O | 738

### CC(CS)C1CC1

CC(C[SH2+])C1CC1: S | 819